**Bonds broken and formed (calculated, isolated molecules, 298.15 K, bond dissociation enthalpies in kJ/mol, ±2 kJ/mol)**

O=C(C1CCC1)C1CC1 + water (O) -> hydroxycyclobutane (OC1CCC1) + formylcyclopropane (O=CC1CC1); broken C-C in O=C(C1CCC1)C1CC1 357.8, O-H in water (O) 496.4; formed C-O in hydroxycyclobutane (OC1CCC1) 408.9, C-H in formylcyclopropane (O=CC1CC1) 374.9; ΔH 854.2 - 783.8 = 70.4 kJ/mol